**Calculated proton affinities (gas phase, 298.15 K, ±0.02 eV)**

N#CCC(N)CBr

| ion formed | atom | proton affinity (eV) |
| --- | --- | --- |
| N#CCC([NH3+])CBr | N | 9.058 |
| [NH+]#CCC(N)CBr | N | 8.381 |

N#CCC(N)CC(=O)O

| ion formed | atom | proton affinity (eV) |
| --- | --- | --- |
| N#CCC([NH3+])CC(=O)O | N | 9.347 |
| [NH+]#CCC(N)CC(=O)O | N | 8.336 |